Enthalpies of isomers of C13H20ClP, calculated (isolated molecules, 298.15 K, ±1 kJ/mol)

isomer	enthalpy above the lowest of these (kJ/mol)
C#CC[P@@](C)[C@@H]1CC[C@@H]2CCCC[C@@]21Cl	0
C#CC[P@@](C)[C@@H]1CC[C@@H]2CCCC[C@]21Cl	2
C#CC[P@@](C)[C@H]1CC[C@@H]2CCCC[C@@]21Cl	3
C#CC[P@@](C)[C@@H]1CC[C@H]2CCCC[C@]21Cl	3